# Conformers, computed (isolated molecules, atoms numbered as in the SMILES, hydrogens last, machine-learned potential, ±0.4 kJ/mol)

## C[C@@H]1[C@@H](C)[C@@H](N(C)C)C[C@@H]1C#N

conformer  shape              ΔE (kJ/mol)
1          C3-C5-N6-C7 -63°   0.0
2          C3-C5-N6-C7 -165°  7.2
3          C3-C5-N6-C7 55°    14.1

## C[C@@H]1[C@@H](C)[C@H](N(C)C)C[C@H]1C#N

conformer  shape              ΔE (kJ/mol)
1          C3-C5-N6-C7 173°   0.0
2          C3-C5-N6-C7 167°   0.9
3          C3-C5-N6-C7 -177°  4.0
4          C3-C5-N6-C7 87°    7.4

## C[C@@H]1[C@@H](C#N)CC[C@@H]1[N+](=O)[O-]

conformer  shape              ΔE (kJ/mol)
1          C7-C8-N9-O10 -41°  0.0
2          C7-C8-N9-O10 -32°  8.7

## C[C@@H]1[C@H](C#N)CC[C@H]1[N+](=O)[O-]

conformer  shape               ΔE (kJ/mol)
1          C7-C8-N9-O10 -139°  0.0
2          C7-C8-N9-O10 51°    3.6